## Computed bonds broken and formed (isolated molecules, 298.15 K, bond dissociation enthalpies in kcal/mol, machine-learned potential, ±0.6 kcal/mol)

OCN1CCN(C(F)(F)F)CC1 + [H][H] -> CO + FC(F)(F)N1CCNCC1
Broken: C-N in OCN1CCN(C(F)(F)F)CC1 83.3, H-H in [H][H] 104.1
Formed: C-H in CO 96.0, N-H in FC(F)(F)N1CCNCC1 96.2
ΔH = 187.4 - 192.2 = -4.8 kcal/mol

OCN1CCN(C2CC2)CC1 + CCl -> CN1CCN(CO)CC1 + ClC1CC1
Broken: N-C in OCN1CCN(C2CC2)CC1 92.4, C-Cl in CCl 83.6
Formed: N-C in CN1CCN(CO)CC1 81.1, C-Cl in ClC1CC1 91.7
ΔH = 176.0 - 172.8 = 3.2 kcal/mol